Conformers (computed, isolated molecules, atoms numbered as in the SMILES, hydrogens last, ±0.4 kJ/mol)

C=CC(Cc1cccs1)(OC)OC:

conformer: shape | ΔE (kJ/mol)
- 1: C1-C2-C3-C4 -117°; C2-C3-C4-C5 57°; C3-C4-C5-C6 -126°; C2-C3-O10-C11 -60°; C2-C3-O12-C13 178° | 0.0
- 2: C1-C2-C3-C4 -114°; C2-C3-C4-C5 -50°; C3-C4-C5-C6 -69°; C2-C3-O10-C11 -58°; C2-C3-O12-C13 -180° | 2.3
- 3: C1-C2-C3-C4 -116°; C2-C3-C4-C5 -172°; C3-C4-C5-C6 -128°; C2-C3-O10-C11 -61°; C2-C3-O12-C13 175° | 7.4
- 4: C1-C2-C3-C4 -85°; C2-C3-C4-C5 178°; C3-C4-C5-C6 126°; C2-C3-O10-C11 -178°; C2-C3-O12-C13 66° | 10.4
- 5: C1-C2-C3-C4 -84°; C2-C3-C4-C5 -180°; C3-C4-C5-C6 -60°; C2-C3-O10-C11 -176°; C2-C3-O12-C13 64° | 12.4

C=CCC(CC(F)F)(OC)OC:

- 1: C1-C2-C3-C4 -127°; C2-C3-C4-C5 54°; C3-C4-C5-C6 49°; C4-C5-C6-F7 -175°; C3-C4-O9-C10 56° | 0.0
- 2: C1-C2-C3-C4 -121°; C2-C3-C4-C5 57°; C3-C4-C5-C6 140°; C4-C5-C6-F7 71°; C3-C4-O9-C10 58° | 1.7
- 3: C1-C2-C3-C4 -133°; C2-C3-C4-C5 -161°; C3-C4-C5-C6 -63°; C4-C5-C6-F7 -168°; C3-C4-O9-C10 -57° | 1.8
- 4: C1-C2-C3-C4 120°; C2-C3-C4-C5 -64°; C3-C4-C5-C6 -173°; C4-C5-C6-F7 85°; C3-C4-O9-C10 55° | 4.3
- 5: C1-C2-C3-C4 -126°; C2-C3-C4-C5 -68°; C3-C4-C5-C6 -172°; C4-C5-C6-F7 87°; C3-C4-O9-C10 61° | 7.5

C=CCC(CC=O)(OC)OC:

- 1: C1-C2-C3-C4 -118°; C2-C3-C4-C5 63°; C3-C4-C5-C6 63°; C4-C5-C6-O7 -131°; C3-C4-O8-C9 179° | 0.0
- 2: C1-C2-C3-C4 -106°; C2-C3-C4-C5 -49°; C3-C4-C5-C6 -56°; C4-C5-C6-O7 115°; C3-C4-O8-C9 -178° | 1.8
- 3: C1-C2-C3-C4 -119°; C2-C3-C4-C5 -65°; C3-C4-C5-C6 71°; C4-C5-C6-O7 -134°; C3-C4-O8-C9 -179° | 4.4
- 4: C1-C2-C3-C4 13°; C2-C3-C4-C5 67°; C3-C4-C5-C6 -161°; C4-C5-C6-O7 -127°; C3-C4-O8-C9 -53° | 7.0
- 5: C1-C2-C3-C4 -104°; C2-C3-C4-C5 -44°; C3-C4-C5-C6 -55°; C4-C5-C6-O7 11°; C3-C4-O8-C9 -53° | 8.6

C=CCC(CCC#N)(OC)OC:

- 1: C1-C2-C3-C4 19°; C2-C3-C4-C5 61°; C3-C4-C5-C6 61°; C4-C5-C6-C7 171°; C3-C4-O9-C10 -52° | 0.0
- 2: C1-C2-C3-C4 109°; C2-C3-C4-C5 50°; C3-C4-C5-C6 57°; C4-C5-C6-C7 177°; C3-C4-O9-C10 57° | 0.5
- 3: C1-C2-C3-C4 -128°; C2-C3-C4-C5 54°; C3-C4-C5-C6 49°; C4-C5-C6-C7 61°; C3-C4-O9-C10 180° | 0.8
- 4: C1-C2-C3-C4 21°; C2-C3-C4-C5 59°; C3-C4-C5-C6 55°; C4-C5-C6-C7 69°; C3-C4-O9-C10 -53° | 4.1
- 5: C1-C2-C3-C4 123°; C2-C3-C4-C5 -152°; C3-C4-C5-C6 -58°; C4-C5-C6-C7 -177°; C3-C4-O9-C10 -58° | 9.6

C=CCC(C[N+](=O)[O-])(OC)OC:

- 1: C1-C2-C3-C4 -115°; C2-C3-C4-C5 62°; C3-C4-C5-N6 69°; C4-C5-N6-O7 -79°; C3-C4-O9-C10 -58° | 0.0
- 2: C1-C2-C3-C4 103°; C2-C3-C4-C5 48°; C3-C4-C5-N6 67°; C4-C5-N6-O7 -70°; C3-C4-O9-C10 54° | 11.6
- 3: C1-C2-C3-C4 -123°; C2-C3-C4-C5 71°; C3-C4-C5-N6 -60°; C4-C5-N6-O7 -63°; C3-C4-O9-C10 60° | 12.4
- 4: C1-C2-C3-C4 -124°; C2-C3-C4-C5 66°; C3-C4-C5-N6 -142°; C4-C5-N6-O7 96°; C3-C4-O9-C10 179° | 14.3
- 5: C1-C2-C3-C4 124°; C2-C3-C4-C5 -156°; C3-C4-C5-N6 70°; C4-C5-N6-O7 -85°; C3-C4-O9-C10 176° | 16.7

C=CCC(Cc1ccc([N+](=O)[O-])cc1)(OC)OC:

- 1: C1-C2-C3-C4 122°; C2-C3-C4-C5 60°; C3-C4-C5-C6 50°; C4-C5-C6-C7 -125°; C8-C9-N10-O11 179° | 0.0
- 2: C1-C2-C3-C4 -137°; C2-C3-C4-C5 76°; C3-C4-C5-C6 -51°; C4-C5-C6-C7 -70°; C8-C9-N10-O11 -180° | 1.1
- 3: C1-C2-C3-C4 -20°; C2-C3-C4-C5 -61°; C3-C4-C5-C6 -49°; C4-C5-C6-C7 -68°; C8-C9-N10-O11 179° | 1.4
- 4: C1-C2-C3-C4 -134°; C2-C3-C4-C5 -161°; C3-C4-C5-C6 -50°; C4-C5-C6-C7 -73°; C8-C9-N10-O11 1° | 4.5
- 5: C1-C2-C3-C4 -124°; C2-C3-C4-C5 65°; C3-C4-C5-C6 -176°; C4-C5-C6-C7 65°; C8-C9-N10-O11 -1° | 4.7